**Electron affinities of radicals, computed (isolated molecules, 298.15 K, machine-learned potential, ±0.5 kcal/mol)**

| radical | anion | electron affinity (kcal/mol) |
| --- | --- | --- |
| CSc1csc([NH])n1 | CSc1csc([NH-])n1 | 49.4 |
| CSc1csc(C([O])=O)n1 | CSc1csc(C(=O)[O-])n1 | 93.8 |